Calculated enthalpies of homolysis (gas phase, 298.15 K, from a machine-learned potential, ±1.9 kJ/mol)

**CC1CCCC1=O**

| bond | radicals formed | enthalpy of homolysis (kJ/mol) |
| --- | --- | --- |
| C-H | [CH2]C1CCCC1=O + [H] | 425.5 |
| C-H | CC1[CH]CCC1=O + [H] | 415.2 |
| C-H | CC1C[CH]CC1=O + [H] | 412.3 |
| C-H | CC1CC[CH]C1=O + [H] | 383.3 |
| C-H | C[C]1CCCC1=O + [H] | 364.4 |
| C-C | [CH3] + O=C1[CH]CCC1 | 342.5 |

**CCC1CCCC1=O**

| bond | radicals formed | enthalpy of homolysis (kJ/mol) |
| --- | --- | --- |
| C-H | [CH2]CC1CCCC1=O + [H] | 423.9 |
| C-H | CCC1[CH]CCC1=O + [H] | 414.6 |
| C-H | CCC1C[CH]CC1=O + [H] | 412.1 |
| C-H | C[CH]C1CCCC1=O + [H] | 410.3 |
| C-H | CCC1CC[CH]C1=O + [H] | 383.1 |
| C-C | [CH3] + [CH2]C1CCCC1=O | 375.0 |
| C-H | CC[C]1CCCC1=O + [H] | 367.0 |
| C-C | [CH2]C + O=C1[CH]CCC1 | 338.2 |